A distorted molecule: calculated positions (Å) and forces (eV/Å, ±0.009); atoms in the order of the SMILES, hydrogens last

CO[C@@](C)(O)[S@](C)=O

Energy above the relaxed shape: 0.170 eV

atom x y z Fx Fy Fz
C1 0.858 -0.456 1.756 0.013 -0.025 0.008
O2 0.376 -0.953 0.508 0.046 0.001 -0.010
C3 -0.758 -0.328 -0.002 -0.117 0.123 0.234
C4 -1.368 -1.247 -1.025 0.002 0.018 -0.042
O5 -1.680 0.024 0.961 0.647 2.683 0.937
S6 -0.363 1.343 -0.811 0.010 -0.084 -0.168
C7 1.332 1.019 -1.281 0.010 0.028 0.033
O8 -0.349 2.272 0.366 -0.045 0.046 0.172
H9 1.064 0.613 1.714 -0.003 -0.005 0.001
H10 0.140 -0.654 2.550 0.007 0.005 -0.010
H11 1.777 -1.002 1.950 -0.018 0.012 -0.007
H12 -0.626 -1.529 -1.769 0.001 -0.003 -0.004
H13 -2.210 -0.763 -1.510 -0.001 -0.002 0.003
H14 -1.709 -2.146 -0.517 -0.004 -0.012 0.011
H15 -1.426 1.014 1.290 -0.539 -2.784 -1.147
H16 1.341 0.183 -1.978 -0.015 -0.002 -0.003
H17 1.699 1.918 -1.769 0.009 0.003 -0.006
H18 1.924 0.784 -0.402 -0.002 -0.003 -0.004